**Torsional energies, calculated (isolated molecules, the rest relaxed at each angle, atoms numbered as in the SMILES, hydrogens last, ±0.004 eV)**

CC#C[C@@H]1COC(=O)[C@@H]1C(N)=O

{"c7_c9_c10_n11_angle_degrees": 0, "torsional_energy_ev": 0.011}
{"c7_c9_c10_n11_angle_degrees": 60, "torsional_energy_ev": 0.127}
{"c7_c9_c10_n11_angle_degrees": 120, "torsional_energy_ev": 0.325}
{"c7_c9_c10_n11_angle_degrees": 180, "torsional_energy_ev": 0.378}
{"c7_c9_c10_n11_angle_degrees": 240, "torsional_energy_ev": 0.286}
{"c7_c9_c10_n11_angle_degrees": 300, "torsional_energy_ev": 0.215}

BrCc1ccccc1

{"br1_c2_c3_c4_angle_degrees": 0, "torsional_energy_ev": 0.086}
{"br1_c2_c3_c4_angle_degrees": 60, "torsional_energy_ev": 0.020}
{"br1_c2_c3_c4_angle_degrees": 120, "torsional_energy_ev": 0.019}
{"br1_c2_c3_c4_angle_degrees": 180, "torsional_energy_ev": 0.086}
{"br1_c2_c3_c4_angle_degrees": 240, "torsional_energy_ev": 0.019}
{"br1_c2_c3_c4_angle_degrees": 300, "torsional_energy_ev": 0.020}

N#CC1=C[C@@H]1c1cccs1

{"c4_c5_c6_c7_angle_degrees": 0, "torsional_energy_ev": 0.040}
{"c4_c5_c6_c7_angle_degrees": 60, "torsional_energy_ev": 0.099}
{"c4_c5_c6_c7_angle_degrees": 120, "torsional_energy_ev": 0.039}
{"c4_c5_c6_c7_angle_degrees": 180, "torsional_energy_ev": 0.030}
{"c4_c5_c6_c7_angle_degrees": 240, "torsional_energy_ev": 0.085}
{"c4_c5_c6_c7_angle_degrees": 300, "torsional_energy_ev": 0.034}